Bonds broken and formed, calculated (isolated molecules, 298.15 K, bond dissociation enthalpies in kJ/mol, ±1.8 kJ/mol)

N=C(N)CCN + hydrogen bromide, Br -> NCCBr + N=CN: ΔH 37 kJ/mol
  broken: C-C in N=C(N)CCN 384, Br-H in hydrogen bromide, Br 365
  formed: C-Br in NCCBr 302, C-H in N=CN 410

N=C(N)CCl + water, O -> N=C(N)O + chloromethane, CCl: ΔH -3 kJ/mol
  broken: C-C in N=C(N)CCl 365, O-H in water, O 496
  formed: C-O in N=C(N)O 449, C-H in chloromethane, CCl 415

CCCC(=N)O + methane, C -> CCCC(C)=N + water, O: ΔH 20 kJ/mol
  broken: C-O in CCCC(=N)O 449, C-H in methane, C 438
  formed: C-C in CCCC(C)=N 371, O-H in water, O 496